**Tautomeric equilibria (calculated, isolated molecules, 298.15 K, ±0.03 eV)**

| tautomer A | tautomer B | ΔH (A to B) (eV) | ΔG (A to B) (eV) |
| --- | --- | --- | --- |
| OCc1cccc(C(O)=CC(F)(F)F)c1 | O=C(CC(F)(F)F)c1cccc(CO)c1 | -0.393 | -0.384 |
| OC(=CC(F)(F)F)c1cccc(Cl)c1 | O=C(CC(F)(F)F)c1cccc(Cl)c1 | -0.364 | -0.369 |
| OC(=CC(F)(F)F)c1cccc(O)c1 | O=C(CC(F)(F)F)c1cccc(O)c1 | -0.408 | -0.409 |
| O=C1C=CC=C(C(O)=CC(F)(F)F)C1 | O=C(CC(F)(F)F)c1cccc(O)c1 | -1.105 | -1.081 |
| O=C1C=CC=C(C(=O)CC(F)(F)F)C1 | O=C(CC(F)(F)F)c1cccc(O)c1 | -0.784 | -0.748 |